One bond to hydrogen stretched or pressed: calculated positions (Å) and forces (meV/Å, ±9); atoms in the order of the SMILES, hydrogens last

molecule	bond	relaxed length (Å)	length (Å)	force on H, away from its neighbour (meV/Å)	energy above the relaxed shape (meV)
C/C=C(/O)CCC	C1–H9	1.086	1.194	-2683	161
C=NOC(=O)Cc1ccc([N+](=O)[O-])cc1	C15–H23	1.080	1.296	-4201	554
C/N=C(/CS)N(C)C	S5–H14	1.337	1.177	6574	458
CCC(=O)/C=C/[C@@H](O)[S@@](C)=O	C1–H12	1.088	1.197	-2681	163
CC#C/C=C/C=C\C=C/Br	C4–H14	1.085	0.954	6635	382
C[S@@](=O)C(O)(O)C[N+](=O)[O-]	C1–H12	1.087	1.414	-4621	1017

## C/C=C(/O)CCC

19
positions, forces
C 1.745 -1.378 -0.708 737 2142 647
C 0.384 -1.694 -0.172 46 89 22
C -0.363 -0.912 0.614 -1 34 17
O -1.620 -1.279 1.030 -27 -50 -11
C -0.024 0.438 1.154 -16 24 12
C -0.857 1.554 0.516 22 2 -8
C -0.553 1.737 -0.964 -14 1 22
H 1.748 -1.405 -1.799 28 96 39
H 2.120 -0.294 -0.375 -807 -2440 -772
H 2.483 -2.106 -0.367 24 84 30
H -0.036 -2.654 -0.461 24 -1 -9
H -1.835 -2.133 0.645 12 37 14
H -0.210 0.418 2.229 -3 -4 2
H 1.036 0.643 1.011 -14 -1 10
H -1.914 1.328 0.656 -19 -3 -1
H -0.658 2.484 1.051 -1 -6 -4
H -1.169 2.523 -1.398 -3 2 -3
H 0.492 2.009 -1.115 16 -2 -3
H -0.738 0.817 -1.517 -3 -3 -6

## C=NOC(=O)Cc1ccc([N+](=O)[O-])cc1

23
positions, forces
C -1.631 -0.709 -3.263 38 16 10
N -0.545 -0.752 -2.605 -31 -25 -15
O -0.352 -2.065 -2.122 19 14 8
C 0.749 -2.208 -1.319 -7 -61 11
O 0.974 -3.303 -0.891 -8 35 -10
C 1.565 -0.981 -0.991 -1 -37 18
C 0.881 -0.154 0.072 65 92 -254
C 0.613 -0.717 1.322 -5 24 -13
C 0.000 0.030 2.317 -17 13 39
C -0.340 1.345 2.041 19 -100 16
N -0.987 2.144 3.090 11 41 -24
O -1.171 1.613 4.174 -5 -15 1
O -1.301 3.293 2.813 -3 -6 3
C -0.090 1.932 0.812 5 209 -191
C 0.522 1.170 -0.173 692 1484 -3364
H -1.885 0.249 -3.691 -7 1 -2
H -2.270 -1.574 -3.393 -8 -9 0
H 1.736 -0.383 -1.880 -8 30 -1
H 2.514 -1.358 -0.616 5 -6 2
H 0.884 -1.747 1.512 -3 22 -15
H -0.214 -0.386 3.288 1 1 -5
H -0.372 2.960 0.644 6 -35 14
H 0.756 1.690 -1.337 -756 -1689 3772

## C/N=C(/CS)N(C)C

20
positions, forces
C -1.060 -2.114 0.749 -11 -8 16
N 0.278 -1.559 0.781 12 15 -7
C 0.456 -0.325 0.503 24 -20 -3
C 1.864 0.187 0.643 -4 58 17
S 2.616 0.487 -0.987 433 6203 2051
N -0.541 0.557 0.058 -32 -2 -30
C -0.316 1.982 0.209 19 9 13
C -1.160 0.243 -1.224 47 0 20
H -1.841 -1.358 0.864 -4 10 -4
H -1.230 -2.649 -0.188 1 0 -4
H -1.141 -2.844 1.551 2 -5 -2
H 1.913 1.144 1.158 -7 -23 4
H 2.448 -0.542 1.194 7 -8 -2
H 2.534 -0.629 -1.351 -440 -6228 -2058
H -0.007 2.212 1.226 -3 -1 -7
H -1.261 2.492 0.029 -4 3 -2
H 0.425 2.376 -0.495 0 -1 0
H -2.168 0.653 -1.255 -26 16 1
H -0.580 0.669 -2.050 -8 -4 3
H -1.218 -0.829 -1.365 -7 -14 -6

## CCC(=O)/C=C/[C@@H](O)[S@@](C)=O

23
positions, forces
C 2.105 2.762 -2.791 1223 1033 1772
C 1.571 1.421 -2.326 59 77 74
C 0.606 1.526 -1.171 -13 41 34
O 0.281 2.593 -0.689 12 -51 -24
C 0.069 0.235 -0.657 1 -9 -16
C -0.778 0.212 0.372 -4 -32 5
C -1.345 -1.040 0.950 9 1 12
O -1.014 -2.204 0.277 -6 7 1
S -0.639 -1.238 2.673 -10 18 2
C -1.896 -2.375 3.261 11 -15 -7
O 0.566 -2.073 2.387 16 -9 -4
H 2.704 3.306 -1.909 -1344 -1206 -1982
H 1.291 3.420 -3.085 29 55 69
H 2.775 2.634 -3.639 47 43 80
H 2.380 0.752 -2.017 -6 -5 -2
H 1.052 0.893 -3.132 1 16 -21
H 0.369 -0.684 -1.143 -3 9 6
H -1.067 1.148 0.837 -4 17 4
H -2.429 -0.966 1.059 -11 1 -5
H -0.169 -2.499 0.674 4 -2 -4
H -2.823 -1.826 3.418 -6 1 2
H -2.019 -3.167 2.527 -4 5 3
H -1.535 -2.778 4.204 -3 6 1

## CC#C/C=C/C=C\C=C/Br

19
positions, forces
C 0.970 3.789 -2.734 22 7 14
C 0.342 2.576 -2.224 4 6 -10
C -0.174 1.568 -1.798 97 77 40
C -0.801 0.388 -1.321 4895 2185 3422
C -0.415 -0.269 -0.207 147 87 78
C -1.080 -1.467 0.247 -48 16 -68
C -0.769 -2.191 1.346 3 -8 14
C 0.300 -1.887 2.268 23 -9 31
C 0.625 -2.593 3.358 -7 -8 -4
Br -0.273 -4.154 3.910 9 16 -3
H 1.686 4.184 -2.015 -16 -5 -12
H 1.500 3.586 -3.664 -4 0 -2
H 0.224 4.556 -2.931 -1 0 1
H -1.536 0.051 -1.827 -5114 -2334 -3525
H 0.420 0.123 0.358 -2 -19 18
H -1.909 -1.807 -0.363 10 -5 19
H -1.359 -3.070 1.564 -3 -7 -2
H 0.914 -1.014 2.085 -4 3 -3
H 1.435 -2.325 4.015 -12 -2 -9

## C[S@@](=O)C(O)(O)C[N+](=O)[O-]

17
positions, forces
C 0.489 2.197 -1.302 -3483 -912 -1436
S 0.542 1.550 0.364 -303 96 -251
O -0.681 2.052 1.061 92 -29 57
C -0.001 -0.181 -0.080 -24 -49 -27
O 0.729 -0.593 -1.169 -8 20 19
O -1.355 -0.110 -0.355 26 -49 24
C 0.249 -1.024 1.171 -37 -3 -2
N -0.337 -2.383 0.978 20 12 0
O 0.016 -2.992 -0.031 -9 -3 4
O -1.105 -2.804 1.816 0 -3 -3
H 0.623 3.271 -1.204 -236 15 -90
H -0.773 1.892 -1.862 4121 1010 1830
H 1.295 1.755 -1.881 -174 -90 -132
H 0.650 -1.557 -1.213 -1 -20 7
H -1.704 0.615 0.200 -4 6 0
H -0.242 -0.591 2.037 0 1 4
H 1.313 -1.164 1.342 22 -3 -3